A distorted molecule: calculated positions (Å), relaxed positions (Å), forces (kcal/mol/Å, ±0.2) and work on the way back, half of force times distance (kcal/mol); atoms in the order of the SMILES, hydrogens last

C=CO[C@H](C=C)/C=C/C1CCC1

atom x y z x0 y0 z0 Fx Fy Fz work
C1 -1.828 2.486 -0.754 -1.837 2.445 -0.816 -55.5 -42.0 -46.7 2.6
C2 -2.309 1.435 -1.630 -2.274 1.633 -1.780 -92.0 189.2 -31.1 19.5
O3 -1.689 0.700 -2.539 -1.630 0.599 -2.376 92.9 -28.8 70.3 9.9
C4 -0.235 0.438 -1.930 -0.302 0.320 -1.950 -37.1 -92.4 -100.2 7.7
C5 0.465 -0.507 -3.175 0.354 -0.525 -3.004 38.7 70.8 181.9 12.8
C6 -0.228 -1.134 -4.033 -0.242 -0.981 -4.101 -114.3 36.7 -67.1 5.9
C7 -0.206 -0.335 -0.618 -0.298 -0.402 -0.631 -59.3 -0.6 -90.5 3.3
C8 0.685 -0.006 0.241 0.459 -0.056 0.408 -118.8 -189.7 135.1 29.4
C9 0.622 -0.557 1.787 0.511 -0.778 1.704 -9.0 -294.8 -425.1 50.7
C10 0.438 -0.025 2.872 0.273 0.026 3.008 -256.2 316.3 328.2 51.5
C11 1.250 -0.824 3.611 1.347 -0.845 3.692 137.2 40.4 79.4 9.4
C12 1.879 -1.161 2.402 1.891 -1.178 2.286 108.6 -57.7 -195.9 12.5
H13 -2.291 3.463 -0.379 -2.494 3.231 -0.484 -4.0 -50.4 -18.3 7.2
H14 -0.870 2.350 -0.443 -0.875 2.347 -0.341 62.1 -3.8 27.3 1.2
H15 -3.292 1.976 -2.292 -3.258 1.747 -2.212 45.6 -50.8 52.4 8.7
H16 0.417 1.256 -1.988 0.252 1.261 -1.852 2.2 42.5 8.0 0.5
H17 1.459 -0.556 -2.617 1.387 -0.773 -2.794 -14.2 -18.1 -50.5 6.9
H18 -1.343 -0.673 -4.256 -1.273 -0.745 -4.318 63.2 -37.0 20.6 2.9
H19 0.180 -1.604 -4.855 0.300 -1.598 -4.804 19.6 -36.2 -30.4 0.3
H20 -0.952 -1.162 -0.565 -0.943 -1.273 -0.581 20.0 16.3 7.6 -0.9
H21 1.175 0.737 0.388 1.093 0.826 0.329 142.5 212.2 -3.0 3.7
H22 -0.236 -1.649 1.713 -0.149 -1.647 1.679 50.4 63.7 -0.9 2.3
H23 0.639 1.076 2.926 0.622 1.053 2.887 15.1 -12.9 -0.1 0.0
H24 -0.690 0.082 3.417 -0.734 0.038 3.418 46.9 -4.7 -40.5 -0.9
H25 1.015 -1.564 4.167 0.903 -1.722 4.160 -70.8 -122.1 71.5 13.4
H26 1.924 -0.372 4.264 2.020 -0.366 4.399 26.7 33.7 31.7 3.5
H27 2.704 -0.559 1.857 2.653 -0.460 1.981 -14.6 2.6 48.2 3.5
H28 2.251 -2.150 1.927 2.250 -2.186 2.089 -26.0 17.7 38.0 2.8

Sum of the work: 270.3 kcal/mol. Energy above the relaxed shape: 268.1 kcal/mol